Calculated enthalpies of isomers of C10H11FN2O (gas phase, 298.15 K, from a machine-learned potential, ±0.03 eV)

isomer: enthalpy above the lowest of these (eV)
C=CCNC(=O)Nc1ccc(F)cc1: 0.000
O=C(Nc1ccc(F)cc1)NC1CC1: 0.197
N#C[C@](O)(CCF)c1ccc(N)cc1: 0.204
C=Cc1ccc([C@H](N)C(C)=O)c(F)n1: 0.312
CC(=O)N[C@H]1N[C@@H]1c1ccc(F)cc1: 0.499
N#C[C@](N)(CCF)Oc1ccccc1: 0.658
N#C[C@](N)(CF)COc1ccccc1: 0.769
C#C[C@H]1CCO[C@@H]1[C@H](F)n1ccnc1: 2.263